Computed vibrations of CC(=O)Nc1nnnc2cc(Sc3ccoc3)ccc12, C13H10N4O2S (gas phase, harmonic)

Frequencies (harmonic, cm-1): 19, 22, 40, 53, 55, 100, 107, 131, 201, 206, 228, 238, 269, 284, 324, 368, 393, 424, 450, 504, 515, 543, 545, 566, 616, 633, 643, 648, 651, 674, 681, 753, 786, 796, 822, 835, 848, 874, 883, 903, 909, 959, 966, 974, 990, 1038, 1044, 1066, 1087, 1101, 1133, 1188, 1194, 1232, 1249, 1255, 1257, 1295, 1308, 1384, 1388, 1394, 1419, 1434, 1456, 1479, 1504, 1523, 1538, 1585, 1588, 1618, 1650, 1773, 3072, 3150, 3180, 3180, 3196, 3212, 3267, 3287, 3296, 3622
Zero-point energy: 135.9 kcal/mol
Entropy at 298.15 K (vibrations below 60 cm^-1 counted as 60): 560.2 J/(mol K)
Rotational constants (GHz): 0.895, 0.136, 0.121